**Isomers, computed (isolated molecules, 298.15 K)**

C13H12O2 (±0.7 kcal/mol):

{"isomer": "C(=C/c1ccccc1)/OCc1ccco1", "delta_h_relative_to_the_lowest_isomer_listed_kcal_per_mol": 0.0}
{"isomer": "C#CCC(=O)C(=O)Cc1ccc(C)cc1", "delta_h_relative_to_the_lowest_isomer_listed_kcal_per_mol": 8.0}

C5H9N3 (±0.18 kcal/mol):

{"isomer": "CC(C)/C=C\\N=[N+]=[N-]", "delta_h_relative_to_the_lowest_isomer_listed_kcal_per_mol": 0.0}
{"isomer": "CC(C)/C=C/N=[N+]=[N-]", "delta_h_relative_to_the_lowest_isomer_listed_kcal_per_mol": 0.3}

C7H13NOS (±0.2 kcal/mol):

{"isomer": "CS/C=C\\[C@@H](C=O)N(C)C", "delta_h_relative_to_the_lowest_isomer_listed_kcal_per_mol": 0.0}
{"isomer": "CS/C=C/[C@@H](C=O)N(C)C", "delta_h_relative_to_the_lowest_isomer_listed_kcal_per_mol": 0.6}

C15H14O3 (±0.8 kcal/mol):

{"isomer": "O=C(O)c1cccc(OCCc2ccccc2)c1", "delta_h_relative_to_the_lowest_isomer_listed_kcal_per_mol": 0.0}
{"isomer": "C=CO[C@@H](/C=C/c1ccco1)Oc1ccccc1", "delta_h_relative_to_the_lowest_isomer_listed_kcal_per_mol": 62.5}